## Reaction energies (computed, isolated molecules, 298.15 K, from a machine-learned potential, ±0.6 kcal/mol)

reaction: ΔH (kcal/mol), Gibbs energy of reaction (kcal/mol)
C=CCCOC(=S)CNC(C)=O + hydrogen bromide (Br) ⇌ CC(=O)NCC(=S)OCCCCBr: -17.1, -5.9
C=CCCOC(=S)CNC(C)=O + chlorine (ClCl) ⇌ C=CCCOC(=S)C(Cl)NC(C)=O + hydrogen chloride (Cl): -28.4, -28.0
C=CCCOC(C)=S + water (O) ⇌ CC(=S)OCCC(C)O: -13.2, -1.4
C=CCCOC(C)=S + chlorine (ClCl) ⇌ C=CC(Cl)COC(C)=S + hydrogen chloride (Cl): -28.8, -28.1
C=CCOC(=S)CC#N + water (O) ⇌ CC(O)COC(=S)CC#N: -14.3, -2.8
C=CCOC(=S)CC#N + methane (C) ⇌ propene (C=CC) + COC(=S)CC#N: 3.8, 2.0
C=CCOC(=S)CCl + hydrogen chloride (Cl) ⇌ S=C(CCl)OCCCCl: -16.6, -5.3
C=CCOC(=S)CCl + chlorine (ClCl) ⇌ C=CC(Cl)OC(=S)CCl + hydrogen chloride (Cl): -28.8, -27.8
C=CCOC(=S)C[SiH3] + 1,3-butadiene (C=CC=C) ⇌ [SiH3]CC(=S)OCC1CC=CCC1: -41.4, -25.9
C=CCOC(=S)C[SiH3] + chlorine (ClCl) ⇌ C=CC(Cl)OC(=S)C[SiH3] + hydrogen chloride (Cl): -29.2, -28.3
C=CCOC(C)=S + chlorine (ClCl) ⇌ C=CC(Cl)OC(C)=S + hydrogen chloride (Cl): -29.1, -28.2
C=CCOC(C)=S + chlorine (ClCl) ⇌ C=CCOC(=S)CCl + hydrogen chloride (Cl): -24.1, -23.3
CC#CCC(=S)OCCC#N + hydrogen ([H][H]) ⇌ CC=CCC(=S)OCCC#N: -40.4, -31.0
CC#CCC(=S)OCCC#N + chlorine (ClCl) ⇌ N#CCCOC(=S)CC#CCCl + hydrogen chloride (Cl): -24.3, -23.2
CC#CCOC(=S)CCC#N + methane (C) ⇌ CC#CCOC(C)=S + CCC#N: 1.0, -1.4
CC#CCOC(=S)CCC#N + chlorine (ClCl) ⇌ CC#CCOC(=S)CC(Cl)C#N + hydrogen chloride (Cl): -23.7, -22.6